**Computed weakest bonds (isolated molecules, 298.15 K, machine-learned potential, ±0.02 eV)**

molecule	weakest bond	bond dissociation enthalpy (eV)
O=[N+]([O-])NC1CCCCC1	N-N	2.240
COOc1cccc(CBr)c1	O-O	0.798
CC(O[N+](=O)[O-])OC(F)(F)F	N-O	1.603
O=C(OO)c1ccc(-c2ccccc2)cc1	O-O	1.966
C=CCC(=O)OOC(C)=O	O-O	1.533
CC(=O)C1CCN([N+](=O)[O-])C(=O)C1	N-N	1.921